## Conformers, computed (gas phase, atoms numbered as in the SMILES, hydrogens last, machine-learned potential, ±0.4 kJ/mol)

### CC#CC/N=C(\C[SiH3])OC

| conformer | shape | ΔE (kJ/mol) |
| --- | --- | --- |
| 1 | C3-C4-N5-C6 65°; N5-C6-C7-Si8 -103°; N5-C6-O9-C10 1° | 0.00 |
| 2 | C3-C4-N5-C6 -67°; N5-C6-C7-Si8 108°; N5-C6-O9-C10 0° | 0.12 |
| 3 | C3-C4-N5-C6 -76°; N5-C6-C7-Si8 -91°; N5-C6-O9-C10 0° | 2.46 |
| 4 | C3-C4-N5-C6 -76°; N5-C6-C7-Si8 -91°; N5-C6-O9-C10 1° | 2.48 |
| 5 | C3-C4-N5-C6 -178°; N5-C6-C7-Si8 92°; N5-C6-O9-C10 -1° | 8.57 |

### CC#CC/N=C(/Cc1ccco1)OC

| conformer | shape | ΔE (kJ/mol) |
| --- | --- | --- |
| 1 | C3-C4-N5-C6 -78°; N5-C6-C7-C8 -102°; C6-C7-C8-C9 23°; N5-C6-O13-C14 -175° | 0.00 |
| 2 | C3-C4-N5-C6 -77°; N5-C6-C7-C8 -102°; C6-C7-C8-C9 23°; N5-C6-O13-C14 -176° | 0.05 |
| 3 | C3-C4-N5-C6 -75°; N5-C6-C7-C8 109°; C6-C7-C8-C9 -27°; N5-C6-O13-C14 169° | 2.56 |
| 4 | C3-C4-N5-C6 -77°; N5-C6-C7-C8 107°; C6-C7-C8-C9 -27°; N5-C6-O13-C14 171° | 2.58 |
| 5 | C3-C4-N5-C6 76°; N5-C6-C7-C8 -109°; C6-C7-C8-C9 30°; N5-C6-O13-C14 -171° | 2.60 |

### CC#CC/N=C(/Cc1ccncc1)OC

| conformer | shape | ΔE (kJ/mol) |
| --- | --- | --- |
| 1 | C3-C4-N5-C6 -78°; N5-C6-C7-C8 -103°; C6-C7-C8-C9 -149°; N5-C6-O14-C15 -174° | 0.00 |
| 2 | C3-C4-N5-C6 -79°; N5-C6-C7-C8 -104°; C6-C7-C8-C9 31°; N5-C6-O14-C15 -174° | 0.03 |
| 3 | C3-C4-N5-C6 80°; N5-C6-C7-C8 105°; C6-C7-C8-C9 -28°; N5-C6-O14-C15 171° | 0.07 |
| 4 | C3-C4-N5-C6 -81°; N5-C6-C7-C8 -104°; C6-C7-C8-C9 -148°; N5-C6-O14-C15 -171° | 0.13 |
| 5 | C3-C4-N5-C6 -176°; N5-C6-C7-C8 -103°; C6-C7-C8-C9 -139°; N5-C6-O14-C15 -175° | 3.69 |